# Tautomeric equilibria, computed (gas phase, 298.15 K, from a machine-learned potential, ±0.016 eV)

tautomer A	tautomer B	ΔH (A to B) (eV)	ΔG (A to B) (eV)	B at equilibrium (%)
NCc1c[nH]c(N)n1	NCc1cnc(N)[nH]1	-0.015	-0.003	53
NCc1c[nH]c(N)n1	N=c1[nH]cc(CN)[nH]1	0.415	0.424	<1
NCc1c[nH]c(S)n1	NCc1cnc(S)[nH]1	-0.021	-0.003	53
NCc1c[nH]c(S)n1	NCc1c[nH]c(=S)[nH]1	-0.298	-0.242	>99
NCc1nc(F)c[nH]1	NCc1ncc(F)[nH]1	0.209	0.204	<1